Calculated geometry (isolated molecules, Å, at the energy minimum):

**NC[C@@H]1C[C@@H]([N+](=O)[O-])C(=O)O1, C5H8N2O4**

19
NC[C@@H]1C[C@@H]([N+](=O)[O-])C(=O)O1
N -1.394 1.540 -0.415
C -1.884 0.203 -0.733
C -0.758 -0.800 -0.582
C -0.111 -0.809 0.809
C 1.091 0.095 0.642
N 2.319 -0.411 1.332
O 2.612 -1.583 1.153
O 2.941 0.384 2.013
C 1.354 0.099 -0.864
O 2.318 0.518 -1.424
O 0.295 -0.441 -1.499
H -2.159 2.158 -0.187
H -0.927 1.940 -1.218
H -2.301 0.116 -1.740
H -2.669 -0.066 -0.025
H -1.097 -1.791 -0.877
H 0.228 -1.812 1.056
H -0.795 -0.450 1.573
H 0.938 1.111 0.985

Rotational constants (GHz): 2.016, 0.804, 0.749

**NC[C@@H]1C[C@H]([N+](=O)[O-])C(=O)O1, C5H8N2O4**

19
NC[C@@H]1C[C@H]([N+](=O)[O-])C(=O)O1
N 1.622 -0.085 -1.727
C 1.559 1.114 -0.909
C 0.374 1.045 0.031
C 0.330 -0.190 0.928
C -1.159 -0.399 1.088
N -1.563 -1.825 1.264
O -1.119 -2.627 0.462
O -2.309 -2.079 2.195
C -1.732 0.134 -0.225
O -2.795 -0.109 -0.704
O -0.827 0.970 -0.773
H 2.486 -0.117 -2.248
H 0.866 -0.091 -2.398
H 2.461 1.173 -0.297
H 1.486 2.046 -1.479
H 0.315 1.966 0.615
H 0.850 -0.037 1.869
H 0.758 -1.032 0.387
H -1.600 0.142 1.922

Rotational constants (GHz): 2.002, 0.783, 0.700

**C#CCC(OC)(OC)c1ccc(N)cc1, C12H15NO2**

30
C#CCC(OC)(OC)c1ccc(N)cc1
C -2.907 2.088 -0.461
C -2.542 1.068 0.068
C -2.090 -0.152 0.725
C -0.580 -0.146 1.019
O -0.173 0.988 1.734
C -0.896 1.240 2.927
O -0.398 -1.324 1.776
C 0.936 -1.535 2.214
C 0.224 -0.170 -0.265
C 0.884 0.954 -0.748
C 1.580 0.905 -1.950
C 1.626 -0.270 -2.699
N 2.374 -0.337 -3.877
C 0.963 -1.400 -2.214
C 0.270 -1.344 -1.015
H -3.229 2.981 -0.935
H -2.298 -1.016 0.095
H -2.628 -0.300 1.661
H -0.331 1.991 3.470
H -0.980 0.339 3.537
H -1.891 1.631 2.711
H 1.622 -1.618 1.370
H 0.926 -2.468 2.770
H 1.269 -0.724 2.862
H 0.851 1.871 -0.180
H 2.093 1.788 -2.310
H 2.502 0.551 -4.333
H 2.055 -1.035 -4.528
H 0.999 -2.324 -2.777
H -0.231 -2.230 -0.647

Rotational constants (GHz): 0.952, 0.430, 0.363

**CC(=O)N[C@@H]1CCC[C@@H](S)C1, C8H15NOS**

26
CC(=O)N[C@@H]1CCC[C@@H](S)C1
C -3.368 -0.595 -1.969
C -2.328 -0.745 -0.886
O -2.316 -1.702 -0.129
N -1.402 0.245 -0.813
C -0.307 0.200 0.140
C 0.306 1.583 0.290
C 1.464 1.558 1.284
C 2.519 0.528 0.888
C 1.928 -0.866 0.679
S 1.462 -1.540 2.315
C 0.752 -0.812 -0.289
H -4.348 -0.778 -1.535
H -3.357 0.386 -2.440
H -3.191 -1.355 -2.727
H -1.424 0.983 -1.493
H -0.725 -0.120 1.095
H 0.672 1.917 -0.689
H -0.458 2.293 0.612
H 1.076 1.321 2.276
H 1.922 2.545 1.347
H 3.313 0.492 1.636
H 2.983 0.831 -0.055
H 2.697 -1.521 0.272
H 0.704 -2.543 1.860
H 1.136 -0.512 -1.271
H 0.291 -1.793 -0.399

Rotational constants (GHz): 1.643, 0.572, 0.472

**CC(=O)N[C@@H]1CCC[C@H](S)C1, C8H15NOS**

26
CC(=O)N[C@@H]1CCC[C@H](S)C1
C -3.503 -0.771 -1.718
C -2.391 -0.911 -0.708
O -2.246 -1.921 -0.039
N -1.558 0.157 -0.594
C -0.395 0.126 0.272
C 0.028 1.541 0.632
C 1.256 1.525 1.536
C 2.408 0.754 0.900
C 1.973 -0.663 0.544
S 3.394 -1.505 -0.218
C 0.760 -0.640 -0.374
H -4.428 -1.115 -1.264
H -3.629 0.249 -2.076
H -3.285 -1.420 -2.564
H -1.670 0.930 -1.225
H -0.699 -0.405 1.177
H 0.265 2.087 -0.289
H -0.800 2.061 1.116
H 1.569 2.545 1.759
H 0.992 1.059 2.489
H 3.266 0.725 1.573
H 2.731 1.262 -0.015
H 1.723 -1.196 1.464
H 2.775 -2.666 -0.459
H 0.430 -1.653 -0.604
H 1.034 -0.153 -1.315

Rotational constants (GHz): 1.552, 0.507, 0.413

**CC(=O)[C@@]12C[C@@H]1CCCN2, C8H13NO**

23
CC(=O)[C@@]12C[C@@H]1CCCN2
C -1.612 -1.233 2.153
C -0.301 -1.445 1.447
O 0.315 -2.489 1.536
C 0.227 -0.321 0.608
C 1.741 -0.266 0.475
C 0.933 -0.761 -0.671
C 0.743 0.037 -1.939
C 0.240 1.453 -1.679
C -0.920 1.403 -0.695
N -0.529 0.904 0.619
H -1.878 -2.142 2.684
H -2.385 -0.965 1.434
H -1.533 -0.394 2.842
H 2.160 0.729 0.414
H 2.298 -0.995 1.043
H 0.949 -1.836 -0.789
H 0.003 -0.479 -2.556
H 1.674 0.051 -2.507
H 1.034 2.080 -1.266
H -0.073 1.911 -2.619
H -1.701 0.749 -1.093
H -1.365 2.387 -0.556
H -0.021 1.621 1.116

Rotational constants (GHz): 2.372, 1.105, 0.882